**Isomers of C20H25NO3 (computed, gas phase, 298.15 K, machine-learned potential, ±0.015 eV)**

isomer: relative enthalpy (eV)
CC(C)(C)[C@H]1CCCO[C@H](OC(=O)c2ccc3ccncc3c2)C1: 0.026
CC(C)(C)[C@H]1CCCO[C@@H](OC(=O)c2ccc3ccncc3c2)C1: 0.000